Computed tautomeric equilibria (isolated molecules, 298.15 K, machine-learned potential, ±2 kJ/mol)

tautomer A	tautomer B	ΔH (A to B) (kJ/mol)	ΔG (A to B) (kJ/mol)
COCC=CC(=O)CN(C)C	COCC=CC(O)=CN(C)C	15	14
CC(=O)NN1CC(S(C)(=O)=O)CC1=O	CC(O)=NN1CC(S(C)(=O)=O)C=C1O	113	117
CC(=O)NN1CC(S(C)(=O)=O)CC1=O	CC(=O)NN1CC(S(C)(=O)=O)C=C1O	85	89
CC(=O)NN1CC(S(C)(=O)=O)CC1=O	C=C(O)NN1CC(S(C)(=O)=O)CC1=O	97	103
CC(=O)NN1CC(S(C)(=O)=O)CC1=O	C=C(O)NN1CC(S(C)(=O)=O)C=C1O	185	188
C=Cc1ccc(N(C)C)[nH]1	CC=C1C=CC(N(C)C)=N1	-10	-13
COCC(=O)N(C)CC(=O)OC	COCC(=O)N(C)C=C(O)OC	98	96
COCC(=O)N(C)CC(=O)OC	COC=C(O)N(C)C=C(O)OC	211	210
COCC(=O)N(C)CC(=O)OC	COC=C(O)N(C)CC(=O)OC	95	94
CC(=O)OCOC(=O)C(O)C(F)(F)F	CC(=O)OCOC(O)=C(O)C(F)(F)F	96	97
CC(=O)OCOC(=O)C(O)C(F)(F)F	C=C(O)OCOC(=O)C(O)C(F)(F)F	106	109
CC(=O)OCOC(=O)C(O)C(F)(F)F	CC(=O)OCOC(O)C(=O)C(F)(F)F	79	78
CC(=O)OCOC(=O)C(O)C(F)(F)F	C=C(O)OCOC(O)C(=O)C(F)(F)F	197	198
CC(=O)COC(=O)CP(C)(C)=O	CC(O)=COC(O)=CP(C)(C)=O	95	97
CC(=O)COC(=O)CP(C)(C)=O	CC(O)=COC(=O)CP(C)(C)=O	30	33
CC(=O)COC(=O)CP(C)(C)=O	C=C(O)COC(=O)CP(C)(C)=O	52	55
CC(=O)COC(=O)CP(C)(C)=O	CC(=O)COC(O)=CP(C)(C)=O	61	63
CC(=O)COC(=O)OCOc1ccccc1	C=C(O)COC(=O)OCOc1ccccc1	41	45
CC(=O)COC(=O)OCOc1ccccc1	CC(O)=COC(=O)OCOc1ccccc1	36	37
CC1CCN(C(N)=O)CC1	CC1CCN(C(=N)O)CC1	63	63